Computed heats of reaction (isolated molecules, 298.15 K, ±4 kJ/mol)

reaction                                                                                           type                                                            ΔH (kJ/mol)
O=[N+]([O-])c1ccc(CC2CC(O)CO2)cc1 + water (O) → OC1COC(Cc2ccccc2)C1 + nitric acid (O[N+](=O)[O-])  reverse of the nitration of the aromatic ring with nitric acid  127
OC1COC(Cc2cccc(Cl)c2)C1 + hydrogen chloride (Cl) → OC1COC(Cc2ccccc2)C1 + chlorine (ClCl)           reverse of the chlorination of the aromatic ring                123